Bonds broken and formed, computed (gas phase, 298.15 K, bond dissociation enthalpies in kcal/mol, from a machine-learned potential, ±0.6 kcal/mol)

NCc1c[nH]c2cc(C3CC3)ccc12 + ClCl → NCc1c[nH]c2cc(Cl)ccc12 + ClC1CC1: ΔH -18.6 kcal/mol
  broken: C-C in NCc1c[nH]c2cc(C3CC3)ccc12 112.4, Cl-Cl in ClCl 57.8
  formed: C-Cl in NCc1c[nH]c2cc(Cl)ccc12 97.1, C-Cl in ClC1CC1 91.7